## Geometry and vibrations (computed, isolated molecules, Å, at the energy minimum)

### FC(F)(F)OC1C[C@@H](Cl)C[C@H](Cl)C1, C7H9Cl2F3O

22
FC(F)(F)OC1C[C@@H](Cl)C[C@H](Cl)C1 C7H9Cl2F3O
F -0.0583 2.9691 -1.5724
C 0.8272 -0.1661 1.0500
O 0.1638 2.0381 0.4384
C 0.6051 2.9727 -0.4082
C 0.8176 -1.6303 0.6459
H 1.8433 0.1667 1.2541
H -0.5655 -3.1549 0.0076
C 0.2172 0.6801 -0.0533
C -1.1905 0.2287 -0.3955
H -1.1988 -2.0409 1.2207
H 0.8481 0.6470 -0.9417
H -2.2502 -1.5664 -0.9301
H -1.8209 0.3778 0.4851
Cl 1.4924 -2.6233 1.9725
H 0.2408 -0.0363 1.9621
F 0.4494 4.1555 0.1557
H 1.4767 -1.7954 -0.2038
F 1.8999 2.8196 -0.7127
H -1.5954 0.8297 -1.2070
C -0.5844 -2.1128 0.3194
C -1.2267 -1.2479 -0.7552
Cl -0.3906 -1.5108 -2.3316

Vibrational wavenumbers, cm⁻¹: 22, 58, 66, 108, 134, 186, 207, 259, 305, 334, 340, 402, 446, 461, 478, 505, 595, 630, 654, 678, 695, 820, 883, 890, 898, 925, 945, 979, 1059, 1083, 1115, 1129, 1162, 1165, 1190, 1226, 1247, 1278, 1285, 1302, 1307, 1325, 1340, 1365, 1381, 1398, 1402, 1440, 1481, 1486, 1507, 3042, 3046, 3052, 3087, 3100, 3117, 3120, 3122, 3126
Zero-point energy: 102.0 kcal/mol
Entropy at 298.15 K (vibrations below 60 cm^-1 counted as 60): 466.9 J/(mol K)
Rotational constants (GHz): 0.849, 0.359, 0.284

### FC(F)(F)O[C@H]1C[C@H](Cl)C[C@H](Cl)C1, C7H9Cl2F3O

22
FC(F)(F)O[C@H]1C[C@H](Cl)C[C@H](Cl)C1 C7H9Cl2F3O
C -1.4848 -1.8798 -1.8738
H -2.0206 -0.1551 0.6804
F -2.1400 -1.9301 -3.0199
C 1.8245 0.7379 0.3291
C 0.9838 1.4155 1.4045
H -0.9608 1.4518 2.2910
Cl 2.6827 -0.7101 0.9616
H 0.7590 2.4200 1.0298
H 1.6086 -0.2280 -1.5845
F -2.3365 -2.1937 -0.8883
Cl -0.1925 -0.6847 2.7514
H -1.4034 1.3138 -0.0812
F -0.5498 -2.8366 -1.8834
H 0.0304 -1.3712 -0.0585
H 2.6246 1.4110 0.0332
C -1.1141 0.3919 0.4316
C -0.3615 0.7642 1.7002
C -0.2416 -0.4168 -0.5092
H 0.6946 1.2706 -1.4037
O -0.9666 -0.6557 -1.7377
H 1.5600 1.5309 2.3200
C 1.0040 0.3544 -0.8925

Vibrational wavenumbers, cm⁻¹: 27, 58, 63, 98, 125, 195, 241, 267, 290, 330, 361, 393, 456, 471, 503, 559, 609, 631, 641, 676, 684, 775, 874, 890, 895, 911, 943, 964, 1071, 1082, 1101, 1122, 1127, 1176, 1194, 1239, 1250, 1280, 1292, 1304, 1324, 1326, 1344, 1353, 1390, 1397, 1408, 1440, 1466, 1480, 1501, 3020, 3036, 3038, 3094, 3106, 3108, 3116, 3120, 3126
Zero-point energy: 102.0 kcal/mol
Entropy at 298.15 K (vibrations below 60 cm^-1 counted as 60): 464.8 J/(mol K)
Rotational constants (GHz): 0.951, 0.382, 0.342

### FC(F)(F)O[C@@H]1C[C@@H]2[C@H](C1)[C@@H]2/N=C\c1cc[nH]c1, C12H13F3N2O

31
FC(F)(F)O[C@@H]1C[C@@H]2[C@H](C1)[C@@H]2/N=C\c1cc[nH]c1 C12H13F3N2O
H 1.8406 -1.8870 -1.8920
F -4.1944 -0.9937 -1.4893
C 1.3192 3.6061 1.4149
H 1.4036 -1.8858 0.6995
C 0.2480 1.9353 -0.1670
C -0.3686 -1.6686 -2.1788
H -1.1999 -1.0167 1.0085
H 3.2701 1.9336 3.2801
H 0.8133 4.4828 1.0482
H 2.6077 4.3413 3.0772
H -0.9416 -2.7029 0.5583
C 2.0022 1.4710 1.6707
C 1.1748 2.2778 0.9063
C 2.2195 3.5650 2.4436
H -0.5220 -1.0117 -3.0330
H 2.1269 0.1493 -0.5170
H -0.4809 2.7130 -0.3865
C 1.1046 -0.1670 -0.6945
C 0.9496 -1.4382 -1.4789
C -0.7783 -1.6710 0.2465
C -3.7068 -2.1027 -0.9170
H 2.1604 0.4093 1.6591
F -4.5399 -3.0970 -1.1804
F -3.7310 -1.8813 0.4069
N 2.6207 2.2619 2.5908
H -1.8773 -0.4647 -1.1975
H -0.4225 -2.7019 -2.5231
C 0.6970 -1.4428 0.0115
C -1.4509 -1.4587 -1.1185
N 0.1532 0.8777 -0.8822
O -2.4974 -2.4325 -1.3663

Vibrational wavenumbers, cm⁻¹: 15, 27, 46, 62, 79, 104, 136, 166, 194, 230, 258, 313, 320, 402, 432, 466, 485, 524, 556, 569, 605, 634, 640, 655, 677, 707, 722, 724, 763, 786, 812, 844, 856, 869, 902, 903, 909, 935, 958, 983, 994, 1022, 1049, 1058, 1080, 1086, 1100, 1112, 1120, 1143, 1166, 1181, 1195, 1201, 1241, 1249, 1281, 1314, 1317, 1320, 1322, 1331, 1360, 1374, 1398, 1412, 1434, 1451, 1475, 1485, 1497, 1527, 1592, 1674, 3058, 3062, 3106, 3108, 3114, 3123, 3151, 3169, 3190, 3249, 3279, 3287, 3685
Zero-point energy: 152.1 kcal/mol
Entropy at 298.15 K (vibrations below 60 cm^-1 counted as 60): 526.5 J/(mol K)
Rotational constants (GHz): 0.926, 0.185, 0.173

### FC(F)(F)O[C@@H]1C[C@@H]2[C@H](C1)[C@H]2/N=C\c1cc[nH]c1, C12H13F3N2O

31
FC(F)(F)O[C@@H]1C[C@@H]2[C@H](C1)[C@H]2/N=C\c1cc[nH]c1 C12H13F3N2O
C -0.8170 -3.9461 -0.9233
C 0.2082 2.1978 3.9690
C 0.7733 2.9360 2.9650
C -0.3347 1.2083 2.0323
O -0.3674 -3.0910 -1.8420
H 1.2021 0.9744 -2.9576
H -1.8648 -1.0887 -2.2434
H 2.0275 -1.4814 -1.9993
H -1.2076 1.3583 -2.0256
C 1.0226 -1.1712 -2.2829
H 0.8297 -1.5258 -3.2965
H -0.9886 0.4589 3.8837
H -0.8368 0.4981 1.4017
H 1.3687 3.8243 3.0888
F -1.8886 -3.4842 -0.2597
N 0.8878 2.3059 -0.7284
N -0.4670 1.1564 3.3876
F -1.1579 -5.0713 -1.5250
C 0.7933 0.3194 -2.2038
H 0.3518 -1.8736 -0.3461
C 0.8257 2.8606 0.4233
C -0.5996 0.5427 -1.6654
C 0.4430 2.3114 1.7228
H 1.0951 3.9145 0.4483
H 0.8493 0.2996 0.0269
H 0.2304 2.3193 5.0366
C -1.2260 -0.8067 -1.4046
C -0.0356 -1.7715 -1.3588
H -1.8276 -0.8525 -0.4973
F 0.1009 -4.2353 0.0101
C 0.6100 0.9134 -0.8361

Vibrational wavenumbers, cm⁻¹: 19, 30, 37, 55, 65, 100, 148, 198, 204, 241, 273, 300, 325, 333, 423, 440, 481, 517, 541, 558, 570, 628, 640, 654, 660, 683, 704, 721, 772, 802, 856, 865, 871, 880, 903, 906, 910, 917, 962, 986, 1026, 1033, 1054, 1076, 1087, 1094, 1100, 1105, 1119, 1140, 1165, 1179, 1186, 1198, 1240, 1249, 1286, 1301, 1311, 1315, 1322, 1327, 1339, 1364, 1395, 1436, 1438, 1460, 1475, 1493, 1507, 1526, 1593, 1675, 3051, 3056, 3080, 3102, 3109, 3110, 3115, 3199, 3207, 3248, 3277, 3280, 3685
Zero-point energy: 152.0 kcal/mol
Entropy at 298.15 K (vibrations below 60 cm^-1 counted as 60): 528.6 J/(mol K)
Rotational constants (GHz): 0.707, 0.211, 0.175

### FC(F)(F)O[C@@H]1C[C@@H]2[C@@H](Oc3ccccc3)CCC[C@]23CNC[C@@H]13, C18H22F3NO2

46
FC(F)(F)O[C@@H]1C[C@@H]2[C@@H](Oc3ccccc3)CCC[C@]23CNC[C@@H]13 C18H22F3NO2
H 2.5971 1.6781 3.6099
N 3.2623 0.8361 1.7694
C 1.1452 0.7945 0.7159
O -0.7753 0.9288 3.9027
H 1.2222 -0.0303 2.6389
H 0.3910 -0.1929 -2.8497
H -2.0640 0.0057 1.5699
C -1.7379 -1.7893 -2.2578
C -3.4045 -2.8171 -3.6623
F 0.2628 2.7666 4.6175
H 2.3440 2.3524 -0.2275
C 2.4997 0.0677 0.7369
H 3.0397 0.1006 -0.2073
C 1.3139 1.9937 -0.2246
C -0.1737 -0.6827 -0.8222
C -0.2544 0.2441 0.3563
C -3.0521 -1.8613 -2.7244
H 2.4053 -0.9764 1.0441
H -3.7773 -1.1617 -2.3342
H 1.5951 1.9114 -2.3909
H -0.7878 1.1123 -0.0448
H -0.4017 -4.3196 -4.0591
F -1.8508 2.8425 4.2671
C 0.7661 0.0039 -1.8453
C -0.4304 1.1470 2.5226
H 0.6848 2.8312 0.0868
H 0.2446 -2.6329 -2.4089
C -2.4549 -3.7131 -4.1511
H 0.2076 -1.6675 -0.5375
H -0.6962 -0.9554 2.1562
C 1.0455 0.9762 2.2356
C -0.8568 2.0298 4.6521
H -2.7305 -4.4565 -4.8844
C -0.7803 -2.6765 -2.7435
C -1.1509 -3.6344 -3.6873
F -1.0803 1.6725 5.9035
H 2.3190 2.7372 2.2132
C 2.3290 1.6993 2.5565
H -0.8491 2.0997 2.1942
H -4.4256 -2.8646 -4.0138
C 0.8879 1.5315 -1.6543
H 1.7500 -0.4618 -1.7886
C -0.9821 -0.0185 1.6748
H 3.9776 1.3938 1.3288
H -0.0732 1.9802 -1.9072
O -1.5004 -0.8240 -1.3262

Vibrational wavenumbers, cm⁻¹: 26, 32, 42, 46, 67, 79, 127, 148, 149, 184, 191, 209, 220, 246, 255, 257, 299, 354, 368, 420, 428, 441, 450, 484, 492, 516, 538, 543, 552, 576, 612, 622, 625, 650, 662, 687, 698, 704, 726, 765, 784, 808, 833, 839, 861, 885, 892, 900, 905, 934, 943, 969, 978, 993, 997, 1010, 1012, 1021, 1035, 1048, 1049, 1060, 1084, 1098, 1103, 1118, 1138, 1146, 1170, 1171, 1179, 1182, 1192, 1196, 1199, 1220, 1234, 1241, 1258, 1270, 1275, 1280, 1294, 1314, 1316, 1323, 1332, 1334, 1342, 1347, 1354, 1359, 1360, 1375, 1376, 1406, 1412, 1439, 1464, 1481, 1490, 1492, 1499, 1515, 1516, 1530, 1532, 1535, 1635, 1651, 2976, 3006, 3027, 3028, 3031, 3034, 3055, 3058, 3059, 3073, 3076, 3096, 3099, 3110, 3110, 3132, 3183, 3189, 3203, 3211, 3218, 3572
Zero-point energy: 241.0 kcal/mol
Entropy at 298.15 K (vibrations below 60 cm^-1 counted as 60): 608.8 J/(mol K)
Rotational constants (GHz): 0.448, 0.115, 0.099

### FC(F)(F)O[C@@H]1C[C@H]2[C@H](Oc3ccccc3)CCC[C@@]23CNC[C@@H]13, C18H22F3NO2

46
FC(F)(F)O[C@@H]1C[C@H]2[C@H](Oc3ccccc3)CCC[C@@]23CNC[C@@H]13 C18H22F3NO2
H -0.7565 -1.3445 0.2060
C 2.1948 -5.0244 -1.1046
C -2.1420 0.2344 -1.7264
C -0.2889 2.7057 0.7074
H 3.1378 -5.5228 -1.2803
H -1.0762 -5.6767 -0.5545
H -1.7690 -0.0678 1.5161
C 1.0872 0.6955 1.1220
H -2.1219 3.6517 1.3375
C -0.2214 -3.7189 -0.6510
H -2.6466 0.3369 -2.6874
H 2.1056 0.3250 1.0426
H -1.3214 -1.7128 -2.2038
C -1.2609 3.1387 1.7886
C -0.1652 -5.1120 -0.6962
N -1.6001 1.8443 2.3717
H -2.3747 1.8987 3.0183
C 1.0326 -5.7723 -0.9218
C 1.0493 2.2110 1.3090
C 0.2584 0.5140 -0.1379
C -1.6959 1.6075 -1.2158
F 3.2482 3.7246 2.2338
C 2.1551 -3.6411 -1.0604
C -0.1635 -0.8665 -0.5797
C -0.9676 -0.7365 -1.8723
H -2.9371 1.0953 0.8837
H 0.8302 0.9443 -0.9698
O 1.0272 -1.6220 -0.7866
C -0.9425 1.4398 0.0965
H -1.1706 -3.2355 -0.4805
F 1.7717 4.8583 1.1707
H -1.0341 2.0723 -1.9522
H -2.8782 -0.1866 -1.0353
C -1.9027 0.9755 1.2308
C 0.9460 -2.9805 -0.8310
H 3.0477 -3.0472 -1.1960
O 2.1660 2.7528 0.5494
H 0.6006 0.2253 1.9777
H 1.0645 -6.8513 -0.9564
F 3.6158 4.3090 0.1932
C 2.6838 3.8814 1.0280
H -0.2786 -0.3692 -2.6373
H -0.8133 3.7994 2.5300
H -0.0992 3.4775 -0.0357
H 1.1652 2.5046 2.3503
H -2.5595 2.2650 -1.0908

Vibrational wavenumbers, cm⁻¹: 25, 33, 36, 40, 59, 74, 111, 147, 160, 179, 203, 224, 232, 252, 276, 292, 324, 342, 377, 406, 420, 448, 462, 471, 481, 505, 516, 543, 572, 591, 606, 611, 627, 631, 656, 684, 704, 718, 763, 812, 830, 833, 851, 869, 871, 883, 892, 899, 921, 926, 961, 976, 977, 988, 996, 1000, 1013, 1023, 1040, 1044, 1057, 1061, 1083, 1088, 1103, 1109, 1128, 1136, 1140, 1152, 1170, 1174, 1182, 1194, 1200, 1219, 1236, 1248, 1258, 1266, 1273, 1277, 1283, 1304, 1313, 1320, 1322, 1331, 1339, 1342, 1356, 1359, 1367, 1374, 1381, 1392, 1401, 1409, 1444, 1446, 1488, 1490, 1491, 1498, 1507, 1517, 1529, 1531, 1635, 1651, 2963, 2974, 3001, 3022, 3026, 3027, 3040, 3067, 3070, 3079, 3084, 3091, 3096, 3106, 3108, 3139, 3182, 3189, 3203, 3211, 3218, 3546
Zero-point energy: 240.8 kcal/mol
Entropy at 298.15 K (vibrations below 60 cm^-1 counted as 60): 607.1 J/(mol K)
Rotational constants (GHz): 0.398, 0.128, 0.108